**Proton affinities, calculated (isolated molecules, 298.15 K, ±0.6 kcal/mol)**

C=CC(OCC=CC#N)c1ccco1

| ion formed | atom | proton affinity (kcal/mol) |
| --- | --- | --- |
| C=CC(OCC=CC#[NH+])c1ccco1 | N | 196.5 |
| C=CC([OH+]CC=CC#N)c1ccco1 | O | 194.3 |

C=CC(OCC=CC(=O)O)C(=O)OC

| ion formed | atom | proton affinity (kcal/mol) |
| --- | --- | --- |
| C=CC(OCC=CC(=O)O)C(=[OH+])OC | O | 216.0 |
| C=CC(OCC=CC(O)=[OH+])C(=O)OC | O | 207.5 |
| C=CC([OH+]CC=CC(=O)O)C(=O)OC | O | 201.6 |
| C=CC(OCC=CC(=O)O)C(=O)[OH+]C | O | 188.9 |

C=CC(OCC=CC(=O)O)S(C)(=O)=O

| ion formed | atom | proton affinity (kcal/mol) |
| --- | --- | --- |
| C=CC(OCC=CC(O)=[OH+])S(C)(=O)=O | O | 208.2 |
| C=CC(OCC=CC(=O)O)S(C)(=O)=[OH+] | O | 201.0 |

C=CC(OCC=CC(C)(C)C)S(C)=O

| ion formed | atom | proton affinity (kcal/mol) |
| --- | --- | --- |
| C=CC(OCC=CC(C)(C)C)S(C)=[OH+] | O | 222.9 |

C=CC(OCC=CC(C)=O)c1cccs1

| ion formed | atom | proton affinity (kcal/mol) |
| --- | --- | --- |
| C=CC(OCC=CC(C)=[OH+])c1cccs1 | O | 218.4 |

C=CC(OCC=CC(C)C)c1ccc(C#N)cc1

| ion formed | atom | proton affinity (kcal/mol) |
| --- | --- | --- |
| C=CC([OH+]CC=CC(C)C)c1ccc(C#N)cc1 | O | 200.1 |
| C=CC(OCC=CC(C)C)c1ccc(C#[NH+])cc1 | N | 199.9 |